Calculated enthalpies of isomers (gas phase, 298.15 K)

**C12H24N2OSSi (±0.012 eV)**

isomer,ΔH relative to the lowest isomer listed (eV)
C[Si](C)(C)[C@H]1CSC[C@H]2CCN(C(N)=O)C[C@@H]21,0.000
C[Si](C)(C)[C@H]1CSC[C@@H]2CCN(C(N)=O)C[C@H]21,0.068
C[Si](C)(C)[C@H]1CSC[C@H]2CCN(C(N)=O)C[C@H]21,0.089
C[Si](C)(C)[C@H]1CSC[C@@H]2CCN(C(N)=O)C[C@@H]21,0.199

**C10H18OS (±0.01 eV)**

isomer,ΔH relative to the lowest isomer listed (eV)
CCO[C@H]1CC[C@@H]2SCC[C@@H]2C1,0.000
CCO[C@H]1CC[C@H]2SCC[C@@H]2C1,0.032
CCO[C@H]1CC[C@@H]2SCC[C@H]2C1,0.036
CCO[C@H]1CC[C@H]2SCC[C@H]2C1,0.189

**C15H22N4O4 (±0.014 eV)**

isomer,ΔH relative to the lowest isomer listed (eV)
CCO[C@]1(CCO)CCC[C@H]1C(=O)Nc1nccnc1C(N)=O,0.000
CCO[C@]1(CCO)CCC[C@@H]1C(=O)Nc1nccnc1C(N)=O,0.097

**C9H15NOS (±0.01 eV)**

isomer,ΔH relative to the lowest isomer listed (eV)
C=C[C@H](C[C@@H](C=C)C(N)=O)SC,0.000
C=C[C@@H](C[C@@H](C=C)C(N)=O)SC,0.007

**C12H14 (±0.01 eV)**

isomer,ΔH relative to the lowest isomer listed (eV)
c1ccc2c(c1)CC[C@H]1CC[C@@H]21,0.000
c1ccc2c(c1)CC[C@H]1CC[C@H]21,0.416

**C9H9BrOS (±0.01 eV)**

isomer,ΔH relative to the lowest isomer listed (eV)
C=C[C@H](S/C=C\Br)c1ccco1,0.000
C=C[C@H](S/C=C/Br)c1ccco1,0.043

**C9H13NO (±0.02 eV)**

isomer,ΔH relative to the lowest isomer listed (eV)
CC(C)(C)c1ccc(C=O)[nH]1,0.000
CC(C)COc1ccccn1,0.189
CC[C@H](CO)c1ccncc1,0.318
COCc1ccc(CN)cc1,0.794
C=CCC[C@H](CC#N)CC=O,1.201
C#CN1C[C@H](C(C)C)CC1=O,1.585

**C7H13NOS (±0.009 eV)**

isomer,ΔH relative to the lowest isomer listed (eV)
C/N=C(/CSC)CC(C)=O,0.000
C/N=C(\CSC)CC(C)=O,0.086